Calculated positions (Å) and forces (kJ/mol/Å, ±0.9), distorted molecules. Atoms in the order of the SMILES, hydrogens last

## CN(C[S@@](C)=O)[N+](=O)[O-]

Energy above the relaxed shape: 170.7 kJ/mol

Positions:
C1 1.114 0.520 1.574
N2 0.529 0.558 0.244
C3 -0.872 0.808 0.061
S4 -1.868 -0.723 0.096
C5 -1.035 -1.545 -1.258
O6 -1.473 -1.431 1.338
N7 1.368 0.847 -0.797
O8 2.915 0.928 -0.456
O9 0.867 0.987 -1.906
H10 0.344 0.132 2.232
H11 1.441 1.512 1.891
H12 1.963 -0.154 1.580
H13 -1.249 1.403 0.893
H14 -1.047 1.316 -0.883
H15 -1.159 -0.964 -2.170
H16 0.017 -1.653 -1.004
H17 -1.502 -2.522 -1.356

Forces:
C1 5.6 -8.2 22.3
N2 150.8 43.5 -58.3
C3 -12.3 2.7 -9.3
S4 3.8 -10.0 11.0
C5 2.2 2.4 -1.3
O6 -5.5 5.5 -9.9
N7 296.6 6.7 42.6
O8 -570.5 -32.9 -112.2
O9 127.2 -9.1 132.5
H10 -3.5 0.4 -0.4
H11 -1.8 -3.5 -8.2
H12 1.6 4.3 -8.7
H13 6.1 -1.1 0.3
H14 -0.6 1.5 -0.6
H15 -1.5 -1.6 -0.1
H16 1.6 -1.6 0.1
H17 0.3 1.0 0.1

## CC(C)CC(=N)Br

Energy above the relaxed shape: 367.6 kJ/mol

Positions:
C1 -0.841 1.902 -0.438
C2 -0.270 0.408 -0.507
C3 1.396 0.713 -0.368
C4 -0.634 -0.533 0.610
C5 0.098 -1.888 0.736
N6 0.828 -2.325 1.501
Br7 -0.589 -2.860 -0.901
H8 -0.648 2.398 0.548
H9 -0.677 2.425 -1.237
H10 -2.000 1.679 -0.433
H11 -0.380 -0.060 -1.553
H12 1.933 -0.372 -0.692
H13 1.653 1.155 0.417
H14 1.666 1.201 -1.302
H15 -1.607 -0.660 0.467
H16 -0.540 -0.020 1.630
H17 0.965 -3.184 1.406

Forces:
C1 -425.0 -566.9 536.5
C2 475.4 218.8 -93.5
C3 -316.3 -745.7 -935.6
C4 340.9 130.4 252.0
C5 -692.5 543.7 -713.9
N6 337.5 500.5 668.2
Br7 21.2 -62.9 4.6
H8 19.9 -40.2 -106.9
H9 142.0 290.2 -424.4
H10 169.6 91.0 4.1
H11 -18.7 72.8 164.9
H12 -103.1 254.0 178.5
H13 219.4 320.8 642.3
H14 -3.2 79.9 31.4
H15 -412.8 -137.2 -13.7
H16 16.4 -46.7 -127.8
H17 229.4 -902.3 -66.6

## C=C(C)[C@@H]1CC[C@@H]1c1ccc(N)cc1

Energy above the relaxed shape: 43.7 kJ/mol

Positions:
C1 0.290 0.561 -2.859
C2 -0.552 0.845 -1.862
C3 -1.810 0.051 -1.654
C4 -0.331 1.941 -0.862
C5 0.890 2.860 -1.082
C6 1.704 1.976 -0.116
C7 0.373 1.463 0.472
C8 0.279 -0.029 0.914
C9 -0.663 -0.230 2.000
C10 -0.880 -1.528 2.439
C11 -0.199 -2.594 1.847
N12 -0.454 -3.912 2.242
C13 0.697 -2.319 0.815
C14 0.904 -1.017 0.382
H15 1.196 1.124 -3.029
H16 0.083 -0.254 -3.538
H17 -1.899 -0.750 -2.385
H18 -2.684 0.700 -1.742
H19 -1.830 -0.386 -0.655
H20 -1.280 2.451 -0.690
H21 1.254 2.980 -2.100
H22 0.705 3.845 -0.656
H23 2.394 2.460 0.572
H24 2.231 1.190 -0.654
H25 0.053 2.144 1.263
H26 -1.200 0.582 2.474
H27 -1.578 -1.720 3.243
H28 -0.784 -3.997 3.189
H29 0.311 -4.543 2.071
H30 1.234 -3.134 0.344
H31 1.598 -0.841 -0.428

Forces:
C1 -1.6 0.8 1.9
C2 0.1 -0.7 -1.8
C3 -1.5 3.8 0.3
C4 2.4 -3.1 5.1
C5 2.0 1.0 -2.6
C6 -3.7 13.0 0.0
C7 45.3 -126.1 -28.9
C8 -408.7 641.2 344.2
C9 93.6 -114.1 -89.2
C10 -21.4 65.0 13.4
C11 49.7 -18.9 -50.5
N12 -5.7 0.1 6.9
C13 -22.1 -81.5 38.3
C14 253.9 -343.8 -223.0
H15 0.8 0.8 -0.5
H16 0.0 -1.1 -0.5
H17 0.1 -0.9 -0.4
H18 1.9 -1.9 0.7
H19 -0.4 -0.2 0.0
H20 -1.3 1.2 -1.1
H21 -1.0 1.8 0.8
H22 0.4 -0.6 -0.8
H23 0.6 0.0 -1.2
H24 -0.3 -1.5 -0.4
H25 -1.6 -29.7 11.2
H26 16.3 9.1 -19.5
H27 -2.8 -3.6 3.4
H28 1.3 -0.1 -1.4
H29 -0.6 0.0 -0.5
H30 -2.1 -1.7 2.4
H31 5.8 -8.4 -6.2

## COC(=O)/C=C/C=O

Energy above the relaxed shape: 53.6 kJ/mol

Positions:
C1 -2.205 1.913 0.141
O2 -1.049 1.239 -0.435
C3 -0.582 0.262 0.270
O4 -1.050 -0.190 1.361
C5 0.657 -0.292 -0.370
C6 1.321 -1.339 0.198
C7 2.540 -1.872 -0.405
O8 3.130 -2.801 -0.042
H9 -2.061 2.257 1.113
H10 -2.476 2.654 -0.532
H11 -3.017 1.099 0.179
H12 1.001 0.177 -1.243
H13 0.965 -1.789 1.099
H14 2.832 -1.327 -1.347

Forces:
C1 -131.7 -378.2 -80.1
O2 -90.7 176.0 0.0
C3 23.8 -286.1 341.9
O4 109.2 163.8 -327.9
C5 -6.9 -153.9 191.8
C6 -88.4 135.4 -42.9
C7 -187.6 348.2 -255.2
O8 222.1 -346.2 164.9
H9 66.1 51.4 143.0
H10 -29.9 127.2 -109.1
H11 95.0 138.5 4.2
H12 40.8 49.6 -104.9
H13 -24.5 -16.7 39.7
H14 2.9 -8.9 34.7

## FC[C@@H](Br)Oc1ccccc1

Energy above the relaxed shape: 399.3 kJ/mol

Positions:
F1 1.631 2.855 1.515
C2 0.614 3.224 0.779
C3 -0.193 1.908 0.577
Br4 -1.703 2.527 -0.439
O5 0.527 1.013 -0.383
C6 0.264 -0.237 -0.317
C7 -0.980 -0.792 0.155
C8 -1.309 -2.079 0.031
C9 -0.467 -2.963 -0.483
C10 0.974 -2.503 -1.079
C11 1.058 -1.160 -1.006
H12 0.973 3.408 -0.101
H13 0.069 3.847 1.481
H14 -0.573 1.544 1.364
H15 -1.725 -0.226 0.616
H16 -2.193 -2.633 0.407
H17 -0.618 -4.119 -0.622
H18 1.627 -3.044 -1.511
H19 1.907 -0.685 -1.286

Forces:
F1 370.0 -93.8 222.1
C2 -351.7 -377.3 422.6
C3 286.1 329.8 -807.3
Br4 -98.0 23.6 -28.9
O5 63.9 476.1 243.0
C6 -461.9 -556.4 27.2
C7 183.4 342.0 1.3
C8 -133.9 -351.3 57.4
C9 623.6 -394.7 -370.1
C10 -987.5 293.5 479.9
C11 48.4 75.8 103.8
H12 131.7 249.1 -501.2
H13 -66.8 88.7 -124.1
H14 -207.7 -342.8 572.9
H15 -74.8 136.6 62.4
H16 6.8 142.6 -1.8
H17 -20.1 241.3 58.0
H18 410.3 -390.7 -273.4
H19 278.3 108.0 -144.0

## CC(=O)NCSC(=O)CN(C)C

Energy above the relaxed shape: 51.3 kJ/mol

Positions:
C1 3.110 -0.090 -2.758
C2 2.766 -0.984 -1.595
O3 2.616 -2.186 -1.715
N4 2.635 -0.354 -0.391
C5 2.148 -1.063 0.752
S6 0.330 -1.136 0.869
C7 0.089 0.584 1.191
O8 0.990 1.393 1.218
C9 -1.352 0.963 1.476
N10 -2.289 0.034 0.889
C11 -2.450 0.287 -0.533
C12 -3.574 0.070 1.566
H13 3.885 -0.570 -3.348
H14 2.050 0.036 -3.511
H15 3.445 0.897 -2.447
H16 2.586 0.649 -0.353
H17 2.473 -2.097 0.688
H18 2.523 -0.598 1.658
H19 -1.455 0.939 2.562
H20 -1.493 2.004 1.152
H21 -3.089 -0.479 -0.967
H22 -2.900 1.272 -0.726
H23 -1.482 0.242 -1.030
H24 -4.062 1.053 1.488
H25 -4.233 -0.673 1.120
H26 -3.443 -0.172 2.617

Forces:
C1 -266.6 30.6 -188.1
C2 -21.7 1.3 -10.6
O3 4.9 -1.1 1.3
N4 1.9 -1.4 -2.0
C5 1.6 1.4 0.6
S6 0.0 -0.9 -0.9
C7 1.9 2.6 0.1
O8 -0.7 -1.1 -0.2
C9 -2.1 -0.4 -3.1
N10 1.6 1.7 2.0
C11 0.4 -2.1 -0.6
C12 -1.5 -0.9 -5.7
H13 -15.7 0.6 -12.8
H14 312.1 -36.5 222.4
H15 -15.5 3.7 -9.3
H16 -1.2 2.5 -0.1
H17 0.0 -1.3 -0.1
H18 -0.4 -0.1 -0.6
H19 -0.2 -0.4 2.4
H20 0.3 -0.6 0.1
H21 0.5 0.5 0.0
H22 -0.5 1.6 -0.2
H23 -0.9 -0.4 0.4
H24 0.2 0.1 0.5
H25 0.8 1.2 1.1
H26 0.8 -0.6 3.1

## FC(F)(F)[C@@H]1CC[C@@H](S)C1

Energy above the relaxed shape: 26.7 kJ/mol

Positions:
F1 -1.640 0.343 -2.032
C2 -1.833 -0.519 -1.041
F3 -3.096 -0.248 -0.486
F4 -1.975 -1.778 -1.561
C5 -0.794 -0.464 0.034
C6 -0.637 0.992 0.611
C7 0.801 1.399 0.297
C8 1.575 0.137 0.273
S9 1.878 -0.463 1.919
C10 0.599 -0.825 -0.515
H11 -1.084 -1.136 0.818
H12 -0.834 0.969 1.681
H13 -1.366 1.652 0.189
H14 0.866 1.856 -0.672
H15 1.212 2.063 1.022
H16 2.505 0.191 -0.299
H17 2.344 -1.694 1.603
H18 0.642 -0.603 -1.583
H19 0.843 -1.892 -0.413

Forces:
F1 -5.8 -25.7 6.3
C2 -212.6 -96.5 88.1
F3 154.6 -2.2 -80.8
F4 42.7 115.1 12.9
C5 64.1 88.8 -29.1
C6 -11.4 -83.5 10.9
C7 -52.0 22.1 37.4
C8 -4.1 -206.6 -200.8
S9 26.3 -42.0 77.4
C10 36.8 -0.9 44.4
H11 -24.9 -34.7 22.9
H12 14.6 -3.4 -2.1
H13 -31.8 44.6 -31.2
H14 0.0 28.4 -47.2
H15 13.9 75.8 46.8
H16 -0.4 22.3 29.5
H17 -15.1 41.0 -0.9
H18 11.6 18.5 3.2
H19 -6.7 39.2 12.0

## C#CC[C@@H]1C(=O)OC[C@@H]1P(C)C

Energy above the relaxed shape: 865.1 kJ/mol

Positions:
C1 1.201 -3.560 1.234
C2 1.468 -2.707 0.598
C3 1.567 -1.548 -0.223
C4 0.512 -0.937 -0.919
C5 0.891 0.170 -2.052
O6 1.917 0.320 -2.601
O7 -0.120 0.707 -2.102
C8 -1.288 0.535 -1.388
C9 -0.717 -0.417 -0.170
P10 -0.213 0.714 1.229
C11 -1.583 0.991 1.710
C12 0.551 2.178 0.592
H13 0.744 -4.411 1.980
H14 2.545 -1.741 -0.894
H15 2.166 -0.666 0.482
H16 0.187 -1.828 -1.660
H17 -1.731 1.409 -0.859
H18 -1.928 -0.229 -2.066
H19 -1.428 -1.163 0.013
H20 -1.629 1.894 2.525
H21 -2.392 0.481 2.139
H22 -2.316 1.731 0.971
H23 1.572 2.073 0.031
H24 -0.149 2.575 -0.071
H25 0.677 2.761 1.397

Forces:
C1 -519.6 -1423.8 1108.5
C2 208.0 1091.7 -802.5
C3 840.3 196.1 205.3
C4 -201.5 -243.0 -344.7
C5 698.9 -835.8 575.4
O6 208.5 56.4 -159.8
O7 -1051.4 1047.1 -443.6
C8 -71.7 -487.1 151.8
C9 201.0 265.4 -275.4
P10 1321.2 -696.4 -283.4
C11 -1519.9 1003.9 476.1
C12 157.1 -201.1 -351.2
H13 176.3 264.1 -246.1
H14 -227.9 43.9 66.3
H15 -169.9 -206.4 -135.5
H16 -6.4 165.6 115.1
H17 18.8 -22.2 -161.3
H18 68.0 243.7 152.1
H19 -82.7 -85.8 97.4
H20 74.4 -176.7 -125.8
H21 -21.1 -198.4 38.1
H22 127.7 -151.0 74.8
H23 -187.8 -22.7 115.8
H24 -90.4 141.1 -122.1
H25 50.0 231.0 274.8